# Calculated reaction thermochemistry (isolated molecules, 298.15 K, ±2 to 5 kJ/mol)

reaction                                                                                                   ΔH (kJ/mol)
NC(=O)CC(N)=O + C → 2 CC(N)=O                                                                              18.5
NC(=O)CC(N)=O + C → CCC(N)=O + NC=O                                                                        42.8
NC(=O)CC(N)=O + ClCl → NC(=O)C(Cl)C(N)=O + Cl                                                              -103.8
NC(=O)CC(N)=O + O → N + NC(=O)CC(=O)O                                                                      10.3
NCC(=O)CC(=O)B(O)O + NO → NCC(=O)CC(=NO)B(O)O + O                                                          -73.1
NCC(=O)CC(=O)B(O)O + O → NCC(=O)CC(O)(O)B(O)O                                                              -20.5
NCC(=O)CC(=O)B(O)O + C#N → N#CC(O)(CN)CC(=O)B(O)O                                                          -58.2
NCC(=O)CC(=O)B(O)O + [H][H] → NCC(O)CC(=O)B(O)O                                                            -74.4
NCC(=O)CC(=O)C1CCC1 + [H][H] → NCC(O)CC(=O)C1CCC1                                                          -73.1
NCC(=O)CC(=O)C1CCC1 + CO → COC(O)(CC(=O)CN)C1CCC1                                                          -51.1
NCC(=O)CC(=O)C1CCC1 + [H][H] → NCC(=O)CC(O)C1CCC1                                                          -70.3
NCC(=O)CC(=O)C1CCC1 + C#N → N#CC(O)(CN)CC(=O)C1CCC1                                                        -61.9
NCC(=O)CC(N)=O + O → NCC(O)(O)CC(N)=O                                                                      -42.6
NCC(=O)CC(N)=O + NO → NCC(CC(N)=O)=NO + O                                                                  -44.5
NCC(=O)CC(N)=O + CN → CN=C(CN)CC(N)=O + O                                                                  -3.4
NCC(=O)CC(N)=O + CO → COC(O)(CN)CC(N)=O                                                                    -53.7
Nc1ccc(C(=O)CC(=O)OC(F)(F)F)cc1 + [H][H] → Nc1ccc(C(O)CC(=O)OC(F)(F)F)cc1                                  -58.6
Nc1ccc(C(=O)CC(=O)OC(F)(F)F)cc1 + O[N+](=O)[O-] → Nc1ccc(C(=O)CC(=O)OC(F)(F)F)c([N+](=O)[O-])c1 + O        -100.2
Nc1ccc(C(=O)CC(=O)OC(F)(F)F)cc1 + C → CC(=O)OC(F)(F)F + CC(=O)c1ccc(N)cc1                                  -2.1
Nc1ccc(C(=O)CC(=O)OC(F)(F)F)cc1 + ClCl → Nc1ccc(C(=O)C(Cl)C(=O)OC(F)(F)F)cc1 + Cl                          -94.2
O=C(CC(=O)C(F)F)c1ccc(C(F)(F)F)cc1 + C → Cc1ccc(C(=O)CC(=O)C(F)F)cc1 + FC(F)F                              13.1
O=C(CC(=O)C(F)F)c1ccc(C(F)(F)F)cc1 + O[N+](=O)[O-] → O=C(CC(=O)C(F)F)c1ccc(C(F)(F)F)c([N+](=O)[O-])c1 + O  -85.7
O=C(CC(=O)C(F)F)c1ccc(C(F)(F)F)cc1 + O → O=C(CC(O)(O)C(F)F)c1ccc(C(F)(F)F)cc1                              -54.3
O=C(CC(=O)C(F)F)c1ccc(C(F)(F)F)cc1 + C#N → N#CC(O)(CC(=O)c1ccc(C(F)(F)F)cc1)C(F)F                          -67.7